Calculated proton affinities of N#CCOCBr (gas phase, 298.15 K, ±0.018 eV):

ion formed: atom | proton affinity (eV)
[NH+]#CCOCBr: N | 7.828
N#CC[OH+]CBr: O | 7.154